**Calculated conformers (gas phase, atoms numbered as in the SMILES, hydrogens last, ±0.004 eV)**

O/N=C/N1CCC[C@H](O)[C@@H]2OCC[C@H]21:

conformer	shape	ΔE (eV)
1	H15-O1-N2-C3 178°; N2-C3-N4-C5 152°; C7-C8-O9-H24 -178°	0.000
2	H15-O1-N2-C3 180°; N2-C3-N4-C5 -8°; C7-C8-O9-H24 -174°; hydrogen bond O9-H···O11 2.22 Å	0.021
3	H15-O1-N2-C3 -179°; N2-C3-N4-C5 -163°; C7-C8-O9-H24 -170°; hydrogen bond O9-H···O11 2.18 Å	0.047
4	H15-O1-N2-C3 178°; N2-C3-N4-C5 9°; C7-C8-O9-H24 -177°	0.062
5	H15-O1-N2-C3 -179°; N2-C3-N4-C5 -10°; C7-C8-O9-H24 -180°	0.068

O/N=C\N1CCC[C@H](O)[C@H]2OCC[C@H]21:

conformer	shape	ΔE (eV)
1	H15-O1-N2-C3 -176°; N2-C3-N4-C5 -46°; C7-C8-O9-H24 -162°; hydrogen bond O9-H···O11 2.03 Å	0.000
2	H15-O1-N2-C3 -180°; N2-C3-N4-C5 -26°; C7-C8-O9-H24 -170°; hydrogen bond O9-H···O11 2.23 Å	0.053
3	H15-O1-N2-C3 -176°; N2-C3-N4-C5 152°; C7-C8-O9-H24 -168°; hydrogen bond O9-H···O11 2.22 Å	0.070
4	H15-O1-N2-C3 174°; N2-C3-N4-C5 -142°; C7-C8-O9-H24 -170°; hydrogen bond O9-H···O11 2.28 Å	0.135

CON(c1c(N)cc(CSc2ccoc2)nc1O)C(F)(F)C(F)F:

conformer	shape	ΔE (eV)
1	C1-O2-N3-C4 -93°; O2-N3-C4-C5 128°; C4-C5-N6-H28 18°; C7-C8-C9-S10 43°; C8-C9-S10-C11 67°	0.000
2	C1-O2-N3-C4 102°; O2-N3-C4-C5 -113°; C4-C5-N6-H28 -159°; C7-C8-C9-S10 -91°; C8-C9-S10-C11 67°	0.001
3	C1-O2-N3-C4 101°; O2-N3-C4-C5 -133°; C4-C5-N6-H28 -18°; C7-C8-C9-S10 -110°; C8-C9-S10-C11 43°; hydrogen bond O18-H···O2 1.93 Å	0.019
4	C1-O2-N3-C4 -102°; O2-N3-C4-C5 -44°; C4-C5-N6-H28 167°; C7-C8-C9-S10 -42°; C8-C9-S10-C11 -67°; hydrogen bond N6-H···O2 2.12 Å	0.061
5	C1-O2-N3-C4 92°; O2-N3-C4-C5 -129°; C4-C5-N6-H28 10°; C7-C8-C9-S10 -75°; C8-C9-S10-C11 179°	0.102

CO[C@](O)(CF)OC(C)=O:

conformer	shape	ΔE (eV)
1	C1-O2-C3-O4 -56°; O2-C3-O4-H14 172°; O2-C3-C5-F6 -66°; O2-C3-O7-C8 -173°; C3-O7-C8-C9 -176°; hydrogen bond O4-H···O10 1.91 Å	0.000
2	C1-O2-C3-O4 -52°; O2-C3-O4-H14 88°; O2-C3-C5-F6 -174°; O2-C3-O7-C8 -98°; C3-O7-C8-C9 -177°; hydrogen bond O4-H···O10 1.78 Å	0.074
3	C1-O2-C3-O4 51°; O2-C3-O4-H14 59°; O2-C3-C5-F6 65°; O2-C3-O7-C8 -71°; C3-O7-C8-C9 174°; hydrogen bond O4-H···O10 1.94 Å	0.098
4	C1-O2-C3-O4 -60°; O2-C3-O4-H14 86°; O2-C3-C5-F6 -56°; O2-C3-O7-C8 -95°; C3-O7-C8-C9 -180°; hydrogen bond O4-H···O10 1.78 Å	0.114
5	C1-O2-C3-O4 62°; O2-C3-O4-H14 168°; O2-C3-C5-F6 -54°; O2-C3-O7-C8 -168°; C3-O7-C8-C9 -178°; hydrogen bond O4-H···O10 1.93 Å	0.140

N#Cc1ccc(NC(=O)N[N+](=O)[O-])cc1:

conformer	shape	ΔE (eV)
1	C5-C6-N7-C8 -179°; C6-N7-C8-O9 -1°; N7-C8-N10-N11 -17°; C8-N10-N11-O12 18°; hydrogen bond N7-H···O12 1.87 Å	0.000
2	C5-C6-N7-C8 1°; C6-N7-C8-O9 -1°; N7-C8-N10-N11 -2°; C8-N10-N11-O12 1°; hydrogen bond N7-H···O12 1.87 Å	0.002

CC(=O)N[C@H]1CC[C@@H]2CCC[C@H]2C1:

conformer	shape	ΔE (eV)
1	C1-C2-N4-C5 -178°; C2-N4-C5-C6 83°; N4 on C5 equatorial; C9 on C8 equatorial; C11 on C12 equatorial	0.000
2	C1-C2-N4-C5 175°; C2-N4-C5-C6 156°; N4 on C5 equatorial; C9 on C8 equatorial; C11 on C12 equatorial	0.003
3	C1-C2-N4-C5 -178°; C2-N4-C5-C6 -65°; N4 on C5 equatorial; C9 on C8 equatorial; C11 on C12 equatorial	0.074
4	C1-C2-N4-C5 12°; C2-N4-C5-C6 86°; N4 on C5 equatorial; C9 on C8 equatorial; C11 on C12 equatorial	0.107
5	C1-C2-N4-C5 -13°; C2-N4-C5-C6 151°; N4 on C5 equatorial; C9 on C8 equatorial; C11 on C12 equatorial	0.108